Molecules relaxed and distorted, computed positions (Å). Atoms in the order of the SMILES, hydrogens last

**COC(CF)OC**

1.762 eV higher:
atom x y z
C1 -0.265 0.267 1.794
O2 0.313 -0.647 0.927
C3 0.058 -0.607 -0.414
C4 -1.477 -0.697 -0.607
F5 -1.989 -1.882 -0.013
O6 0.262 0.633 -0.950
C7 1.685 0.909 -1.068
H8 0.102 0.326 2.675
H9 -0.337 1.325 1.317
H10 -1.360 -0.005 1.993
H11 0.522 -1.352 -0.787
H12 -1.651 -0.940 -1.688
H13 -2.013 0.135 -0.244
H14 2.234 0.053 -1.575
H15 2.189 0.897 0.003
H16 1.902 1.762 -1.566

Relaxed:
atom x y z
C1 -0.342 0.303 1.804
O2 0.335 -0.635 0.981
C3 -0.022 -0.599 -0.368
C4 -1.509 -0.752 -0.622
F5 -1.976 -1.884 0.016
O6 0.314 0.607 -0.993
C7 1.712 0.831 -1.028
H8 0.196 0.324 2.746
H9 -0.333 1.299 1.360
H10 -1.372 -0.007 1.991
H11 0.531 -1.432 -0.811
H12 -1.685 -0.855 -1.691
H13 -2.056 0.111 -0.247
H14 2.221 0.018 -1.551
H15 2.121 0.914 -0.022
H16 1.868 1.761 -1.566

**COC(=O)[C@H]1C[C@H]1/C=C\c1cccs1**

0.434 eV higher:
atom x y z
C1 0.205 1.678 -3.386
O2 -0.487 1.750 -2.135
C3 -1.179 0.643 -1.822
O4 -1.232 -0.332 -2.530
C5 -1.838 0.782 -0.506
C6 -2.973 -0.151 -0.191
C7 -1.665 -0.369 0.492
C8 -0.830 -1.543 0.170
C9 0.404 -1.773 0.647
C10 1.323 -0.962 1.542
C11 2.414 -1.322 2.077
C12 3.046 -0.295 2.821
C13 2.340 0.874 2.791
S14 0.912 0.730 1.861
H15 0.716 2.628 -3.489
H16 -0.500 1.529 -4.199
H17 0.917 0.857 -3.375
H18 -1.844 1.778 -0.091
H19 -3.226 -0.847 -0.978
H20 -3.795 0.245 0.383
H21 -1.602 -0.021 1.514
H22 -1.256 -2.280 -0.498
H23 0.883 -2.705 0.368
H24 2.808 -2.321 1.963
H25 3.976 -0.416 3.353
H26 2.582 1.810 3.264

Relaxed:
atom x y z
C1 0.205 1.678 -3.386
O2 -0.487 1.750 -2.135
C3 -1.179 0.643 -1.822
O4 -1.232 -0.332 -2.530
C5 -1.838 0.782 -0.506
C6 -2.973 -0.151 -0.191
C7 -1.665 -0.369 0.492
C8 -0.830 -1.543 0.170
C9 0.404 -1.773 0.647
C10 1.229 -0.931 1.496
C11 2.414 -1.322 2.077
C12 3.046 -0.295 2.821
C13 2.340 0.874 2.791
S14 0.912 0.730 1.861
H15 0.716 2.628 -3.489
H16 -0.500 1.529 -4.199
H17 0.917 0.857 -3.375
H18 -1.844 1.778 -0.091
H19 -3.226 -0.847 -0.978
H20 -3.795 0.245 0.383
H21 -1.602 -0.021 1.514
H22 -1.256 -2.280 -0.498
H23 0.883 -2.705 0.368
H24 2.808 -2.321 1.963
H25 3.976 -0.416 3.353
H26 2.582 1.810 3.264